Computed reaction energies (gas phase, 298.15 K, ±0.03 eV)

reaction,reaction enthalpy (eV)
C1CNC2CCSC2C1 + OO (hydrogen peroxide) → O=S1CCC2NCCCC21 + O (water),-2.278
C1CNC2CCSC2C1 + ClCl (chlorine) → ClC12CCSC1CCCN2 + Cl (hydrogen chloride),-1.537
C1CNC2CNC2C1 + ClCl (chlorine) → ClC1CCNC2CNC12 + Cl (hydrogen chloride),-1.376
C1CNC2CNC2C1 + ClCl (chlorine) → ClC1CNC2CNC2C1 + Cl (hydrogen chloride),-1.407
C1CNC2COC2C1 + ClCl (chlorine) → ClC1CNC2COC2C1 + Cl (hydrogen chloride),-1.383
C1CNC2COC2C1 + ClCl (chlorine) → ClC12COC1CCCN2 + Cl (hydrogen chloride),-1.569
C1CNC2COCC2C1 + ClCl (chlorine) → ClC1OCC2CCCNC21 + Cl (hydrogen chloride),-1.528
C1CNC2COCC2C1 + ClCl (chlorine) → ClC1OCC2NCCCC21 + Cl (hydrogen chloride),-1.500